Electron affinities of radicals, calculated (isolated molecules, 298.15 K, ±1.8 kJ/mol)

radical: anion; electron affinity (kJ/mol)
[NH]C(=S)NCCO: [NH-]C(=S)NCCO; 281.6
[NH]C(=S)NCF: [NH-]C(=S)NCF; 294.9
NC(=S)[N]CCO: NC(=S)[N-]CCO; 300.0
[NH]C(=S)NCCl: [NH-]C(=S)NCCl; 304.7
NC(=S)[N]CF: NC(=S)[N-]CF; 308.4
NC(=S)[N]CCl: NC(=S)[N-]CCl; 314.1